Bond lengths and angles of CCSC[SiH3], calculated (isolated molecules, atoms numbered as in the SMILES, hydrogens last):

bond: length (Å)
- C1-C2: 1.518
- C2-S3: 1.808
- S3-C4: 1.801
- C4-Si5: 1.876

angle: value (degrees)
- C1-C2-S3: 114.1
- C2-S3-C4: 100.9
- S3-C4-Si5: 110.0